# Calculated effects of one substituent (gas phase, 298.15 K, from a machine-learned potential, ±2 kJ/mol)

## Bond dissociation enthalpy

substituent	molecule	product	bond dissociation enthalpy (kJ/mol)
bromo	OC(CBr)Cc1ccccc1	[OH] + BrC[CH]Cc1ccccc1	391
chloro	OC(CCl)Cc1ccccc1	[OH] + ClC[CH]Cc1ccccc1	400
trifluoromethyl	OC(Cc1ccccc1)CC(F)(F)F	[OH] + FC(F)(F)C[CH]Cc1ccccc1	400
mercapto	OC(CS)Cc1ccccc1	[OH] + SC[CH]Cc1ccccc1	403
acetoxy	CC(=O)OCC(O)Cc1ccccc1	CC(=O)OC[CH]Cc1ccccc1 + [OH]	404
phenyl	OC(Cc1ccccc1)Cc1ccccc1	[OH] + [CH](Cc1ccccc1)Cc1ccccc1	406
cyclopropyl	OC(Cc1ccccc1)CC1CC1	[OH] + [CH](Cc1ccccc1)CC1CC1	407
vinyl	C=CCC(O)Cc1ccccc1	C=CC[CH]Cc1ccccc1 + [OH]	407
dimethylamino	CN(C)CC(O)Cc1ccccc1	CN(C)C[CH]Cc1ccccc1 + [OH]	407
acetyl	CC(=O)CC(O)Cc1ccccc1	CC(=O)C[CH]Cc1ccccc1 + [OH]	409
ethynyl	C#CCC(O)Cc1ccccc1	C#CC[CH]Cc1ccccc1 + [OH]	410
acetamido	CC(=O)NCC(O)Cc1ccccc1	CC(=O)NC[CH]Cc1ccccc1 + [OH]	414

## Deprotonation enthalpy

substituent	molecule	product	deprotonation enthalpy (kJ/mol)
nitro	O=C(NCS)NC[N+](=O)[O-]	O=C(N[CH-][N+](=O)[O-])NCS	1421
formyl	O=CCNC(=O)NCS	O=C[CH-]NC(=O)NCS	1432
cyano	N#CCNC(=O)NCS	N#C[CH-]NC(=O)NCS	1468
acetyl	CC(=O)CNC(=O)NCS	CC(=O)[CH-]NC(=O)NCS	1469
carboxy	O=C(O)CNC(=O)NCS	O=C(O)[CH-]NC(=O)NCS	1470
methoxycarbonyl	COC(=O)CNC(=O)NCS	COC(=O)[CH-]NC(=O)NCS	1473
methylsulfonyl	CS(=O)(=O)CNC(=O)NCS	CS(=O)(=O)[CH-]NC(=O)NCS	1484
carbamoyl	NC(=O)CNC(=O)NCS	NC(=O)[CH-]NC(=O)NCS	1486

## Proton affinity

substituent	molecule	product	proton affinity (kJ/mol)
cyano	C#Cc1nc(C#N)co1	C#Cc1[nH+]c(C#N)co1	828
trifluoromethyl	C#Cc1nc(C(F)(F)F)co1	C#Cc1[nH+]c(C(F)(F)F)co1	841
fluoro	C#Cc1nc(F)co1	C#Cc1[nH+]c(F)co1	842
methylsulfonyl	C#Cc1nc(S(C)(=O)=O)co1	C#Cc1[nH+]c(S(C)(=O)=O)co1	864
hydroxy	C#Cc1nc(O)co1	C#Cc1[nH+]c(O)co1	871
carbamoyl	C#Cc1nc(C(N)=O)co1	C#Cc1[nH+]c(C(N)=O)co1	874
H	C#Cc1ncco1	C#Cc1[nH+]cco1	885
acetoxy	C#Cc1nc(OC(C)=O)co1	C#Cc1[nH+]c(OC(C)=O)co1	887
methoxy	C#Cc1nc(OC)co1	C#Cc1[nH+]c(OC)co1	894
methylthio	C#Cc1nc(SC)co1	C#Cc1[nH+]c(SC)co1	895
ethyl	C#Cc1nc(CC)co1	C#Cc1[nH+]c(CC)co1	905
cyclopropyl	C#Cc1nc(C2CC2)co1	C#Cc1[nH+]c(C2CC2)co1	911